# Conformers (calculated, isolated molecules, atoms numbered as in the SMILES, hydrogens last, ±0.1 kcal/mol)

## COc1cc(N)[nH]n1

{"conformer": "1", "shape": "C1-O2-C3-C4 -179°; C4-C5-N6-H13 125°", "energy_above_the_lowest_kcal_per_mol": 0.00}
{"conformer": "2", "shape": "C1-O2-C3-C4 0°; C4-C5-N6-H13 4°", "energy_above_the_lowest_kcal_per_mol": 3.06}

## COc1cc(OC(C)=O)[nH]n1

{"conformer": "1", "shape": "C1-O2-C3-C4 180°; C4-C5-O6-C7 179°; C5-O6-C7-C8 -179°; hydrogen bond N10-H···O9 2.08 Å", "energy_above_the_lowest_kcal_per_mol": 0.00}
{"conformer": "2", "shape": "C1-O2-C3-C4 -180°; C4-C5-O6-C7 1°; C5-O6-C7-C8 -180°", "energy_above_the_lowest_kcal_per_mol": 1.50}
{"conformer": "3", "shape": "C1-O2-C3-C4 0°; C4-C5-O6-C7 -179°; C5-O6-C7-C8 180°; hydrogen bond N10-H···O9 2.08 Å", "energy_above_the_lowest_kcal_per_mol": 2.92}
{"conformer": "4", "shape": "C1-O2-C3-C4 0°; C4-C5-O6-C7 0°; C5-O6-C7-C8 -180°", "energy_above_the_lowest_kcal_per_mol": 4.07}